Tautomeric equilibria, calculated (isolated molecules, 298.15 K, ±3 kJ/mol):

| tautomer A | tautomer B | ΔH (A to B) (kJ/mol) | ΔG (A to B) (kJ/mol) |
| --- | --- | --- | --- |
| CC(=O)NCc1cccc(C(C)=O)c1 | C=C(O)c1cccc(CNC(C)=O)c1 | 53 | 54 |
| CC(=O)NCc1cccc(C(C)=O)c1 | C=C(O)NCc1cccc(C(=C)O)c1 | 157 | 160 |
| CC(=O)NCc1cccc(C(C)=O)c1 | C=C(O)NCc1cccc(C(C)=O)c1 | 105 | 107 |
| CC(=O)NCc1cccc(C(C)=O)c1 | C=C(O)c1cccc(CN=C(C)O)c1 | 109 | 112 |
| CC(=O)Nc1cccc(CN)c1 | C=C(O)Nc1cccc(CN)c1 | 102 | 105 |
| CC(=O)Nc1cccc(CN)c1 | CC(O)=Nc1cccc(CN)c1 | 45 | 47 |